Proton affinities (calculated, isolated molecules, 298.15 K, machine-learned potential, ±0.5 kcal/mol)

NC1CC(=O)N(C(F)(F)F)C1

| ion formed | atom | proton affinity (kcal/mol) |
| --- | --- | --- |
| [NH3+]C1CC(=O)N(C(F)(F)F)C1 | N | 206.4 |
| NC1CC(=[OH+])N(C(F)(F)F)C1 | O | 204.7 |

COC(=N)CCCl

| ion formed | atom | proton affinity (kcal/mol) |
| --- | --- | --- |
| COC(=[NH2+])CCCl | N | 222.2 |
| C[OH+]C(=N)CCCl | O | 180.6 |

COCNC(=O)C(CO)CSC

| ion formed | atom | proton affinity (kcal/mol) |
| --- | --- | --- |
| COCNC(=[OH+])C(CO)CSC | O | 219.8 |

CC(O)C=CS

| ion formed | atom | proton affinity (kcal/mol) |
| --- | --- | --- |
| CC(O)C=C[SH2+] | S | 190.4 |

CCC1CC=CC(=O)C1

| ion formed | atom | proton affinity (kcal/mol) |
| --- | --- | --- |
| CCC1CC=CC(=[OH+])C1 | O | 207.6 |

O=C(O)CC=CC=NF

| ion formed | atom | proton affinity (kcal/mol) |
| --- | --- | --- |
| O=C(O)CC=CC=[NH+]F | N | 204.1 |
| OC(=[OH+])CC=CC=NF | O | 198.7 |

Cc1cncc(F)c1

| ion formed | atom | proton affinity (kcal/mol) |
| --- | --- | --- |
| Cc1c[nH+]cc(F)c1 | N | 219.2 |